Distorted molecules, calculated positions (Å) and forces (eV/Å, ±0.009). Atoms in the order of the SMILES, hydrogens last

c1cc(-c2ccco2)cc([C@@H]2CO2)c1:

Energy above the relaxed shape: 0.624 eV

atom	x (Å)	y (Å)	z (Å)	Fx (eV/Å)	Fy (eV/Å)	Fz (eV/Å)
C1	-1.464	-2.133	0.507	-0.048	-0.065	-0.099
C2	-1.128	-1.500	-0.682	-0.229	-0.356	0.561
C3	-0.256	-0.407	-0.671	-1.452	-1.962	1.901
C4	0.040	0.155	-1.881	5.244	6.167	-3.479
C5	1.033	1.231	-2.201	-2.167	-2.282	0.516
C6	0.964	1.441	-3.613	0.033	-0.169	0.995
C7	0.028	0.576	-4.074	-0.079	-0.131	0.282
O8	-0.491	-0.156	-3.054	-1.393	-1.294	-0.788
C9	0.257	0.043	0.546	0.184	0.186	0.107
C10	-0.082	-0.588	1.735	-0.014	-0.001	-0.105
C11	0.440	-0.085	3.031	0.026	-0.004	-0.008
C12	0.341	1.332	3.396	0.016	-0.004	-0.034
O13	1.585	0.767	2.978	-0.026	0.009	0.016
C14	-0.940	-1.688	1.714	-0.008	-0.004	0.056
H15	-2.131	-2.984	0.491	0.001	-0.001	0.015
H16	-1.528	-1.852	-1.621	-0.007	-0.004	-0.013
H17	1.677	1.733	-1.500	-0.008	-0.020	0.036
H18	1.535	2.136	-4.201	0.005	0.004	0.008
H19	-0.367	0.368	-5.050	-0.051	-0.062	0.045
H20	0.941	0.882	0.577	-0.019	-0.015	-0.010
H21	0.466	-0.811	3.838	-0.005	0.009	-0.022
H22	0.295	1.617	4.438	0.000	0.006	0.023
H23	-0.110	2.013	2.685	0.001	-0.008	0.006
H24	-1.195	-2.189	2.639	-0.003	0.002	-0.011

C=C[C@@H](OC/C=C/N(C)C)C1CC1:

Energy above the relaxed shape: 1.942 eV

atom	x (Å)	y (Å)	z (Å)	Fx (eV/Å)	Fy (eV/Å)	Fz (eV/Å)
C1	1.435	2.424	0.755	-0.007	-0.024	-0.019
C2	1.157	2.292	-0.541	-0.007	0.012	0.017
C3	0.901	0.974	-1.211	0.003	0.020	0.009
O4	-0.358	0.975	-1.873	-0.043	-0.012	0.027
C5	-1.475	1.011	-0.985	0.093	0.054	0.005
C6	-1.636	-0.245	-0.193	0.014	-0.141	0.063
C7	-1.450	-0.261	1.137	-0.244	0.336	0.300
N8	-1.476	-1.359	1.978	-0.131	-2.398	-1.853
C9	-2.112	-1.383	3.198	3.108	7.910	3.056
C10	-1.928	-2.603	1.400	0.461	-0.596	-1.454
C11	1.941	0.675	-2.251	0.004	-0.036	-0.008
C12	2.210	-0.759	-2.596	-0.003	0.022	0.012
C13	3.221	0.031	-1.809	-0.008	0.002	-0.002
H14	1.639	3.389	1.196	0.003	0.004	0.008
H15	1.473	1.559	1.406	-0.002	0.011	-0.002
H16	1.111	3.165	-1.184	0.005	-0.005	-0.006
H17	0.923	0.181	-0.452	0.010	0.000	-0.004
H18	-2.330	1.172	-1.638	-0.016	-0.015	0.010
H19	-1.395	1.869	-0.309	-0.001	-0.017	-0.014
H20	-1.867	-1.149	-0.742	-0.015	0.007	0.013
H21	-1.220	0.669	1.647	-0.020	-0.017	0.098
H22	-1.696	-1.928	3.970	0.471	-2.031	0.961
H23	-1.541	-0.190	3.700	-1.513	-2.635	-0.716
H24	-3.073	-1.006	3.335	-2.187	-0.309	-0.317
H25	-1.840	-3.392	2.144	0.031	0.015	-0.072
H26	-2.971	-2.548	1.063	0.021	0.014	0.013
H27	-1.305	-2.863	0.546	-0.038	-0.164	-0.119
H28	1.998	1.396	-3.055	-0.002	0.002	0.005
H29	2.441	-1.000	-3.622	0.000	-0.004	-0.008
H30	1.632	-1.504	-2.069	0.007	0.001	-0.003
H31	4.134	0.326	-2.303	0.003	-0.001	-0.001
H32	3.326	-0.189	-0.757	0.001	-0.005	0.002

O=[N+]([O-])C[C@@H](F)Br:

Energy above the relaxed shape: 0.593 eV

atom	x (Å)	y (Å)	z (Å)	Fx (eV/Å)	Fy (eV/Å)	Fz (eV/Å)
O1	-0.579	-0.697	-1.871	-0.595	-0.179	0.386
N2	-0.630	-1.128	-0.717	2.623	1.410	-0.608
O3	-1.177	-2.113	-0.331	-0.981	-0.938	0.470
C4	0.337	-0.386	0.236	-2.888	0.108	1.777
C5	0.130	1.118	0.088	-0.876	-1.878	5.679
F6	-1.085	1.593	0.506	-0.224	-0.841	-0.310
Br7	1.366	1.864	1.365	0.608	0.337	-0.021
H8	1.334	-0.618	-0.021	0.902	-0.472	-0.555
H9	0.114	-0.736	1.310	0.242	0.573	-1.787
H10	0.286	1.476	-0.799	1.190	1.880	-5.031